Reaction enthalpies from bond strengths, computed (isolated molecules, 298.15 K, bond dissociation enthalpies in kJ/mol, from a machine-learned potential, ±2 kJ/mol):

NCc1nc(C(N)=O)cs1 + methane (C) → CC(=O)c1csc(CN)n1 + ammonia (N)
Broken: C-N in NCc1nc(C(N)=O)cs1 436.0, C-H in methane (C) 438.0
Formed: C-C in CC(=O)c1csc(CN)n1 367.6, N-H in ammonia (N) 448.6
ΔH = 874.0 - 816.2 = 57.8 kJ/mol